**Computed torsional profiles (gas phase, the rest relaxed at each angle, atoms numbered as in the SMILES, hydrogens last, machine-learned potential, ±0.1 kcal/mol)**

C[P@@H]C=O

C1-P2-C3-O4 angle (degrees)  torsional energy (kcal/mol)
-150                         3.9
-120                         4.4
-90                          3.7
-60                          1.5
-30                          0.0
0                            1.1
30                           4.0
60                           5.1
90                           3.8
120                          2.2
150                          1.8
180                          2.7

CS[C@@H]1CCC(=O)N1

C1-S2-C3-C4 angle (degrees)  torsional energy (kcal/mol)
-150                         1.4
-120                         2.3
-90                          1.8
-60                          2.1
-30                          4.6
0                            4.9
30                           2.0
60                           0.0
90                           2.4
120                          5.1
150                          3.3
180                          1.2